Calculated reaction thermochemistry (isolated molecules, 298.15 K, from a machine-learned potential, ±2 kJ/mol)

reaction	type	ΔH (kJ/mol)
C=CCCC(C)CC + water (O) ⇌ CCC(C)CCCCO	addition of water to the C=C bond	-33.6
C=CCCC(C)CC + methane (C) ⇌ C=CCCCC + propane (CCC)	exchange of groups with methane	14.2
C=CCCC(C)CC + hydrogen bromide (Br) ⇌ CCC(C)CCCCBr	addition of hydrogen bromide to the C=C bond	-70.9
C=CCCC(C)CC + bromine (BrBr) ⇌ CCC(C)CCC(Br)CBr	addition of bromine to the C=C bond	-128.3
C=CCCC(C)CC + hydrogen chloride (Cl) ⇌ CCC(C)CCCCCl	addition of hydrogen chloride to the C=C bond	-61.3
C=CCCC(C)CC + hydrogen chloride (Cl) ⇌ CCC(C)CCC(C)Cl	addition of hydrogen chloride to the C=C bond	-75.5
C=CCCC(C)CC + 1,3-butadiene (C=CC=C) ⇌ CCC(C)CCC1CC=CCC1	Diels-Alder reaction with 1,3-butadiene	-164.1
C=CCCC(C)CC + hydrogen ([H][H]) ⇌ CCCCC(C)CC	hydrogenation of the C=C bond	-125.3